## Computed reaction enthalpies from bond strengths (isolated molecules, 298.15 K, bond dissociation enthalpies in kJ/mol, machine-learned potential, ±2 kJ/mol)

CC(=O)C1C=CCCC1 + hydrogen fluoride, F -> O=C(F)C1C=CCCC1 + methane, C; broken C-C in CC(=O)C1C=CCCC1 350.9, F-H in hydrogen fluoride, F 570.3; formed C-F in O=C(F)C1C=CCCC1 506.3, C-H in methane, C 438.0; ΔH 921.2 - 944.3 = -23.1 kJ/mol